Binding of pairs of molecules (calculated, gas phase, best geometry found, against the relaxed molecules far apart, from a machine-learned potential, ±0.004 eV)

pair: binding energy (eV)
O=C1OC[C@@H]1S with C#C: 0.195

14
O=C1OC[C@@H]1S and C#C, binding energy 0.195 eV
O 1.575 0.389 1.380
C 0.605 -0.296 1.333
O 0.094 -1.092 2.314
C -1.002 -1.536 1.451
C -0.485 -0.639 0.322
S 0.035 -1.539 -1.146
H -1.961 -1.262 1.878
H -0.932 -2.605 1.270
H -1.117 0.207 0.069
H 0.497 -0.465 -1.797
C 0.362 2.346 -2.268
C 0.987 2.082 -1.273
H -0.181 2.593 -3.147
H 1.522 1.817 -0.388